Calculated bond strengths (isolated molecules, 298.15 K, from a machine-learned potential, ±0.5 kcal/mol)

CC(=O)NC1CCN(C(N)=O)CC1:

bond	radicals formed	bond dissociation enthalpy (kcal/mol)
N-H	CC(=O)[N]C1CCN(C(N)=O)CC1 + hydrogen atom, [H]	108.0
N-H	CC(=O)NC1CCN(C([NH])=O)CC1 + hydrogen atom, [H]	107.3
C-H	CC(=O)NC1[CH]CN(C(N)=O)CC1 + hydrogen atom, [H]	101.6
C-H	[CH2]C(=O)NC1CCN(C(N)=O)CC1 + hydrogen atom, [H]	99.0
C-N	acetyl radical, C[C]=O + [NH]C1CCN(C(N)=O)CC1	97.7
C-N	CC([NH])=O + NC(=O)N1CC[CH]CC1	96.7
C-H	CC(=O)N[C]1CCN(C(N)=O)CC1 + hydrogen atom, [H]	95.1
C-N	CC(=O)NC1CCN([C]=O)CC1 + amino radical, [NH2]	95.0
C-H	CC(=O)NC1C[CH]N(C(N)=O)CC1 + hydrogen atom, [H]	92.6
C-N	CC(=O)NC1CC[N]CC1 + N[C]=O	90.3
C-C	methyl radical, [CH3] + NC(=O)N1CCC(N[C]=O)CC1	88.5

CC(=O)NC1CCN(C)CC1:

bond	radicals formed	bond dissociation enthalpy (kcal/mol)
N-H	CC(=O)[N]C1CCN(C)CC1 + hydrogen atom, [H]	107.5
C-H	CC(=O)NC1[CH]CN(C)CC1 + hydrogen atom, [H]	100.8
C-H	[CH2]C(=O)NC1CCN(C)CC1 + hydrogen atom, [H]	98.4
C-N	acetyl radical, C[C]=O + CN1CCC([NH])CC1	97.2
C-N	CC([NH])=O + CN1CC[CH]CC1	96.8
C-H	CC(=O)N[C]1CCN(C)CC1 + hydrogen atom, [H]	95.3
C-H	[CH2]N1CCC(NC(C)=O)CC1 + hydrogen atom, [H]	93.0
C-H	CC(=O)NC1C[CH]N(C)CC1 + hydrogen atom, [H]	91.9
C-C	methyl radical, [CH3] + CN1CCC(N[C]=O)CC1	88.1
C-N	CC(=O)NC1CC[N]CC1 + methyl radical, [CH3]	81.2